Geometry (computed, gas phase, Å, at the energy minimum):

**COc1cccc2c(/C(C)=N/[C@H]3C[C@H](N)C[C@H]3CCO)cccc12, C20H26N2O2**

Rotational constants (GHz): 0.553, 0.109, 0.105

50
COc1cccc2c(/C(C)=N/[C@H]3C[C@H](N)C[C@H]3CCO)cccc12 C20H26N2O2
H 3.497 0.586 -2.510
H -2.339 1.660 -1.024
H 1.509 5.233 -1.542
C 1.226 4.266 -1.956
C -2.024 -4.457 0.921
C -0.865 -0.376 1.052
H -0.469 -0.074 4.408
N 0.603 4.519 -3.256
H -2.019 -4.224 -1.219
H -2.326 -6.126 4.363
H 2.200 -0.097 -1.554
H -3.265 -5.955 2.864
C -1.797 -3.843 2.129
H 4.134 0.184 -0.175
H -2.828 0.010 -0.620
H -0.241 1.222 2.301
C -0.568 0.191 2.270
C -1.859 -3.723 -0.275
H 0.820 3.516 0.024
C -1.493 -2.405 -0.256
H -1.840 0.321 -2.051
O 2.858 1.599 0.629
C -0.698 -0.545 3.463
C -1.270 -1.741 0.980
H -0.316 1.848 -2.221
H 3.034 3.609 -2.987
C 2.786 0.811 -1.710
H -1.350 -1.876 -1.186
H 1.952 1.261 0.530
C 1.851 1.927 -2.191
C 0.461 2.020 -1.473
H 4.376 1.847 -0.685
C -2.020 0.617 -1.018
C -1.401 -2.472 2.188
H -0.262 5.030 -3.137
H -2.316 -5.494 0.868
H -0.660 3.827 -0.903
C -2.285 -5.820 3.324
C 3.610 1.102 -0.460
O -1.911 -4.456 3.333
H 1.632 1.703 -3.238
C -1.119 -1.849 3.426
H 3.056 3.445 -1.224
H -1.549 -6.425 2.792
N 0.323 1.092 -0.365
H -1.231 -2.422 4.334
C 0.369 3.469 -0.969
C -0.775 0.472 -0.168
H 0.363 3.647 -3.713
C 2.436 3.349 -2.114

**COc1cccc2c(/C(C)=N/[C@H]3C[C@@H](N)C[C@H]3CCO)cccc12, C20H26N2O2**

Rotational constants (GHz): 0.469, 0.118, 0.109

50
COc1cccc2c(/C(C)=N/[C@H]3C[C@@H](N)C[C@H]3CCO)cccc12 C20H26N2O2
C -3.288 -2.842 2.221
C 1.403 2.835 -3.060
C -0.383 0.744 -0.183
H 3.889 -0.233 1.927
H 0.631 3.081 -0.222
H 2.921 3.549 -0.796
C -2.932 -3.385 1.011
H 1.365 2.514 -4.099
H 0.432 2.600 -2.610
C 2.647 2.490 -0.863
C -0.443 -1.243 -1.636
H 3.457 2.279 -2.839
H 2.304 1.026 -2.380
H -0.570 -2.975 -2.915
H -1.274 2.381 0.919
C -0.833 -0.650 -0.457
O 1.598 4.243 -3.107
H -2.435 1.346 0.075
H 4.702 2.100 -0.222
H 3.992 2.105 2.028
O -3.311 -4.615 0.581
H -3.085 -1.151 3.538
C -1.664 -1.361 0.457
C 1.380 2.311 -0.012
C -2.026 -0.831 1.725
H -2.053 -4.221 -1.383
H -5.068 -4.875 1.652
C -2.102 -2.662 0.101
N 0.874 0.963 -0.209
H 1.264 2.068 2.175
H 2.384 -0.200 1.309
C 3.705 1.675 -0.101
C -1.704 -3.231 -1.130
H -1.446 2.490 -0.829
H 1.606 4.573 -2.208
H 2.151 3.489 1.600
C -1.450 1.799 0.015
H -1.656 0.137 2.030
C 1.942 2.435 1.406
H -3.606 -5.569 2.398
H 0.201 -0.691 -2.308
H 3.731 0.656 -0.491
N 3.023 0.291 1.927
C 2.509 2.098 -2.327
C 3.252 1.629 1.384
C -4.119 -5.378 1.455
C -0.881 -2.536 -1.978
H -3.912 -3.383 2.914
H -4.305 -6.317 0.945
C -2.816 -1.557 2.573

**COc1cccc2c1[C@H](B(O)O)[C@H]2Cl, C9H10BClO3**

Rotational constants (GHz): 0.743, 0.521, 0.339

24
COc1cccc2c1[C@H](B(O)O)[C@H]2Cl C9H10BClO3
H 0.829 -3.996 1.676
C 0.975 0.384 -3.075
Cl 0.233 0.687 3.913
C -0.329 -0.165 2.455
C 0.799 -0.635 1.463
H -0.991 -0.958 2.791
H 0.017 0.107 -3.516
H 1.324 -1.801 -0.801
C -0.856 0.708 1.337
O 1.249 -2.543 -0.190
H -2.609 1.960 1.663
O 0.712 -3.110 2.026
C 0.101 0.255 0.452
H 1.770 -0.242 1.774
C -1.846 1.985 -0.361
H -2.594 2.679 -0.719
C -1.861 1.592 0.977
O 1.022 0.030 -1.702
H 1.773 -0.171 -3.556
H -0.969 1.837 -2.308
B 0.926 -2.161 1.076
C 0.087 0.602 -0.888
H 1.143 1.453 -3.205
C -0.905 1.502 -1.283

**COc1cccc2c1[C@H](B(O)O)[C@@H]2Cl, C9H10BClO3**

Rotational constants (GHz): 0.804, 0.578, 0.379

24
COc1cccc2c1[C@H](B(O)O)[C@@H]2Cl C9H10BClO3
H -1.364 -1.378 0.901
C 0.203 0.409 -0.080
C 1.491 0.030 1.535
C -0.375 -0.729 -2.596
H -1.550 3.693 0.857
C 0.470 1.056 1.124
C -0.122 2.233 1.530
C -0.694 0.960 -0.988
C 1.108 -0.781 0.236
O -0.948 -2.239 0.822
H 0.088 2.709 2.475
Cl 1.209 -0.780 3.101
H 0.580 -4.076 0.640
H -0.646 -1.565 -1.949
H 2.520 0.374 1.550
H -0.708 -0.936 -3.607
O 1.101 -3.302 0.412
H -2.020 2.603 -1.285
C -1.037 2.772 0.618
H 0.706 -0.591 -2.588
C -1.310 2.159 -0.601
H 1.963 -0.924 -0.426
B 0.378 -2.157 0.518
O -1.041 0.460 -2.198